**Dissociation curves of N/C=N/O and CC=O, H···O (computed, gas phase, molecules kept rigid in the shapes that they have in contact, zero with the same shapes far apart, ±0.1 kcal/mol)**

distance (Å)  energy (kcal/mol)
1.46          -1.2
1.66          -6.4
1.86          -7.4
2.06          -6.9
2.26          -5.8
2.56          -4.2
2.86          -3.0
3.36          -1.7
3.86          -1.0
4.86          -0.4
5.86          -0.1
7.86          0.0